Computed electron affinities of radicals (gas phase, 298.15 K, from a machine-learned potential, ±0.02 eV)

| radical | anion | electron affinity (eV) |
| --- | --- | --- |
| CCC1(COc2cn[nH]n2)CCCC2(C)C[N]CC21 | CCC1(COc2cn[nH]n2)CCCC2(C)C[N-]CC21 | 0.798 |
| CCCN[CH]C#N | CCCN[CH-]C#N | 1.014 |
| CP(C)C(C[NH])CBr | CP(C)C(C[NH-])CBr | 1.301 |
| CCC[N]CC#N | CCC[N-]CC#N | 1.580 |
| C=C[CH]C(C)=O | C=C[CH-]C(C)=O | 1.796 |
| [CH2]C(=O)CC=C | C=CCC([CH2-])=O | 1.949 |
| O=C1CCC(Cc2ccccc2)C[C]1Cl | O=C1CCC(Cc2ccccc2)C[C-]1Cl | 1.949 |
| O=C1[CH]CC(Cc2ccccc2)CC1Cl | O=C1[CH-]CC(Cc2ccccc2)CC1Cl | 2.046 |
| CC(C)(C)CC=CC(=O)[CH]c1ccccc1 | CC(C)(C)CC=CC(=O)[CH-]c1ccccc1 | 2.228 |
| CCC1(COC2=N[N]N=C2)CCCC2(C)CNCC21 | CCC1(COc2cn[n-]n2)CCCC2(C)CNCC21 | 3.016 |
| NC1=NC(=O)[N]C=C1CCO | Nc1nc(=O)[n-]cc1CCO | 3.105 |
| [NH]c1nc(=O)[nH]cc1CCO | [NH-]c1nc(=O)[nH]cc1CCO | 3.277 |
| N#C[CH]C(=S)B(O)O | N#C[CH-]C(=S)B(O)O | 3.483 |
| N#CCC(=S)B([O])O | N#CCC(=S)B([O-])O | 3.773 |